Calculated positions (Å), molecules relaxed and distorted. Atoms in the order of the SMILES, hydrogens last

O=C(/C=C/CCl)OCC1CC1

121.2 kcal/mol higher:
atom  x (Å)   y (Å)   z (Å)
O1    -0.401  0.694   1.170
C2    0.576   0.329   0.424
C3    1.733   -0.220  0.879
C4    2.024   -0.482  2.128
C5    3.340   -1.079  2.794
Cl6   4.413   -1.442  1.608
O7    0.555   0.804   -0.877
C8    -0.700  1.435   -1.342
C9    -1.609  0.108   -1.859
C10   -2.507  -0.602  -1.079
C11   -3.113  0.410   -1.959
H12   2.533   -0.405  0.187
H13   1.231   -0.291  2.965
H14   3.607   -0.503  3.443
H15   3.153   -2.036  3.132
H16   -1.119  1.905   -0.693
H17   -0.384  1.842   -2.258
H18   -1.032  -0.451  -2.832
H19   -2.580  -0.134  0.027
H20   -2.674  -1.528  -1.269
H21   -3.686  0.058   -2.947
H22   -3.466  1.436   -1.679

Relaxed:
atom  x (Å)   y (Å)   z (Å)
O1    -0.390  0.679   1.202
C2    0.527   0.434   0.456
C3    1.813   -0.177  0.860
C4    2.022   -0.479  2.140
C5    3.246   -1.095  2.722
Cl6   4.513   -1.471  1.532
O7    0.526   0.685   -0.861
C8    -0.683  1.256   -1.405
C9    -1.580  0.194   -1.954
C10   -2.521  -0.526  -1.029
C11   -3.055  0.478   -2.011
H12   2.550   -0.361  0.093
H13   1.232   -0.264  2.852
H14   3.692   -0.426  3.456
H15   2.998   -2.028  3.223
H16   -1.189  1.823   -0.627
H17   -0.341  1.928   -2.188
H18   -1.164  -0.380  -2.770
H19   -2.491  -0.244  0.012
H20   -2.709  -1.570  -1.222
H21   -3.603  0.118   -2.866
H22   -3.394  1.426   -1.618

CC(C)(C)CNC(=O)[C@H](N)F

Relaxed:
atom  x (Å)   y (Å)   z (Å)
C1    -0.397  -0.321  -2.332
C2    0.257   -1.059  -1.168
C3    1.639   -0.473  -0.891
C4    0.383   -2.541  -1.506
C5    -0.620  -0.950  0.084
N6    -0.826  0.410   0.543
C7    -0.191  0.908   1.617
O8    0.630   0.306   2.290
C9    -0.532  2.363   1.951
N10   -0.615  2.528   3.346
F11   -1.754  2.690   1.342
H12   -0.492  0.746   -2.123
H13   0.205   -0.426  -3.236
H14   -1.391  -0.721  -2.542
H15   1.574   0.587   -0.647
H16   2.117   -0.980  -0.053
H17   2.276   -0.578  -1.770
H18   0.999   -2.678  -2.396
H19   -0.594  -2.985  -1.702
H20   0.849   -3.090  -0.687
H21   -1.596  -1.397  -0.117
H22   -0.156  -1.493  0.906
H23   -1.548  0.980   0.139
H24   0.194   3.017   1.463
H25   -0.172  1.754   3.820
H26   -0.235  3.402   3.671

16.0 kcal/mol higher:
atom  x (Å)   y (Å)   z (Å)
C1    -0.332  -0.329  -2.351
C2    0.247   -1.035  -1.174
C3    1.611   -0.499  -0.915
C4    0.405   -2.552  -1.525
C5    -0.611  -0.952  0.093
N6    -0.822  0.397   0.534
C7    -0.172  0.935   1.670
O8    0.613   0.308   2.285
C9    -0.520  2.378   1.977
N10   -0.635  2.536   3.388
F11   -1.741  2.707   1.354
H12   -0.509  0.736   -2.129
H13   0.215   -0.423  -3.205
H14   -1.402  -0.709  -2.540
H15   1.544   0.601   -0.641
H16   2.094   -0.982  -0.039
H17   2.279   -0.602  -1.776
H18   0.980   -2.717  -2.362
H19   -0.568  -2.977  -1.728
H20   0.865   -3.075  -0.713
H21   -1.620  -1.378  -0.147
H22   -0.157  -1.535  0.906
H23   -1.553  0.961   0.124
H24   0.201   3.010   1.449
H25   -0.197  1.798   3.813
H26   -0.249  3.414   3.655